Bond strengths, computed (gas phase, 298.15 K, some bonds left out, from a machine-learned potential, ±0.4 kcal/mol)

Oc1ccnc(Br)n1

{"bond": "C-O", "radicals_formed": "[OH] + Brc1n[c]ccn1", "bond_dissociation_enthalpy_kcal_per_mol": 117.0}
{"bond": "C-Br", "radicals_formed": "Oc1ccn[c]n1 + [Br]", "bond_dissociation_enthalpy_kcal_per_mol": 77.9}
{"bond": "O-H", "radicals_formed": "[O]c1ccnc(Br)n1 + [H]", "bond_dissociation_enthalpy_kcal_per_mol": 104.4}
{"bond": "C-H", "radicals_formed": "Oc1[c]cnc(Br)n1 + [H]", "bond_dissociation_enthalpy_kcal_per_mol": 116.9}
{"bond": "C-H", "radicals_formed": "Oc1c[c]nc(Br)n1 + [H]", "bond_dissociation_enthalpy_kcal_per_mol": 108.8}

O=CCNCCO

{"bond": "C-C", "radicals_formed": "[CH]=O + [CH2]NCCO", "bond_dissociation_enthalpy_kcal_per_mol": 74.8}
{"bond": "C-N", "radicals_formed": "[CH2]C=O + [NH]CCO", "bond_dissociation_enthalpy_kcal_per_mol": 74.7}
{"bond": "C-N", "radicals_formed": "[NH]CC=O + [CH2]CO", "bond_dissociation_enthalpy_kcal_per_mol": 83.9}
{"bond": "C-C", "radicals_formed": "[CH2]NCC=O + [CH2]O", "bond_dissociation_enthalpy_kcal_per_mol": 79.7}
{"bond": "C-O", "radicals_formed": "[CH2]CNCC=O + [OH]", "bond_dissociation_enthalpy_kcal_per_mol": 95.1}
{"bond": "C-H", "radicals_formed": "O=[C]CNCCO + [H]", "bond_dissociation_enthalpy_kcal_per_mol": 87.6}
{"bond": "C-H", "radicals_formed": "O=C[CH]NCCO + [H]", "bond_dissociation_enthalpy_kcal_per_mol": 73.7}
{"bond": "N-H", "radicals_formed": "O=CC[N]CCO + [H]", "bond_dissociation_enthalpy_kcal_per_mol": 95.8}
{"bond": "C-H", "radicals_formed": "O=CCN[CH]CO + [H]", "bond_dissociation_enthalpy_kcal_per_mol": 91.1}
{"bond": "C-H", "radicals_formed": "O=CCNC[CH]O + [H]", "bond_dissociation_enthalpy_kcal_per_mol": 93.8}
{"bond": "O-H", "radicals_formed": "[O]CCNCC=O + [H]", "bond_dissociation_enthalpy_kcal_per_mol": 105.8}

OB(O)c1ccnnn1

{"bond": "B-O", "radicals_formed": "[OH] + O[B]c1ccnnn1", "bond_dissociation_enthalpy_kcal_per_mol": 145.2}
{"bond": "C-B", "radicals_formed": "O[B]O + [c]1ccnnn1", "bond_dissociation_enthalpy_kcal_per_mol": 107.9}
{"bond": "O-H", "radicals_formed": "[O]B(O)c1ccnnn1 + [H]", "bond_dissociation_enthalpy_kcal_per_mol": 110.7}
{"bond": "C-H", "radicals_formed": "OB(O)c1[c]cnnn1 + [H]", "bond_dissociation_enthalpy_kcal_per_mol": 104.2}
{"bond": "C-H", "radicals_formed": "OB(O)c1c[c]nnn1 + [H]", "bond_dissociation_enthalpy_kcal_per_mol": 99.6}

CC(=O)S(C)=O

{"bond": "C-S", "radicals_formed": "C[C]=O + C[S]=O", "bond_dissociation_enthalpy_kcal_per_mol": 44.9}
{"bond": "C-S", "radicals_formed": "CC(=O)[S]=O + [CH3]", "bond_dissociation_enthalpy_kcal_per_mol": 52.3}
{"bond": "C-H", "radicals_formed": "[CH2]C(=O)S(C)=O + [H]", "bond_dissociation_enthalpy_kcal_per_mol": 95.7}
{"bond": "C-H", "radicals_formed": "[CH2]S(=O)C(C)=O + [H]", "bond_dissociation_enthalpy_kcal_per_mol": 100.2}